# Calculated conformers (gas phase, atoms numbered as in the SMILES, hydrogens last, machine-learned potential, ±0.4 kJ/mol)

## CN([C@H]1CCNC1)[C@@]1(COC[C@H]2CCC[C@@H](C=O)CC2)CCO1

conformer: shape | ΔE (kJ/mol)
1: C1-N2-C3-C4 -73°; C1-N2-C8-C9 34°; N2-C8-C9-O10 60°; C8-C9-O10-C11 -174°; C9-O10-C11-C12 -68° | 0.0
2: C1-N2-C3-C4 -54°; C1-N2-C8-C9 73°; N2-C8-C9-O10 71°; C8-C9-O10-C11 -94°; C9-O10-C11-C12 167° | 0.0
3: C1-N2-C3-C4 -65°; C1-N2-C8-C9 169°; N2-C8-C9-O10 58°; C8-C9-O10-C11 -177°; C9-O10-C11-C12 176° | 8.2
4: C1-N2-C3-C4 -65°; C1-N2-C8-C9 33°; N2-C8-C9-O10 -71°; C8-C9-O10-C11 -150°; C9-O10-C11-C12 -71° | 8.7
5: C1-N2-C3-C4 93°; C1-N2-C8-C9 171°; N2-C8-C9-O10 177°; C8-C9-O10-C11 169°; C9-O10-C11-C12 177° | 11.7

## FC(F)(F)O/C=C/C=C/C=C/C1CCC1

1: F1-C2-O5-C6 -180°; C2-O5-C6-C7 -161°; C6-C7-C8-C9 -179°; C8-C9-C10-C11 -179°; C10-C11-C12-C13 129° | 0.0
2: F1-C2-O5-C6 -180°; C2-O5-C6-C7 166°; C6-C7-C8-C9 179°; C8-C9-C10-C11 179°; C10-C11-C12-C13 130° | 4.3
3: F1-C2-O5-C6 -179°; C2-O5-C6-C7 -1°; C6-C7-C8-C9 -180°; C8-C9-C10-C11 -180°; C10-C11-C12-C13 128° | 5.1
4: F1-C2-O5-C6 60°; C2-O5-C6-C7 180°; C6-C7-C8-C9 -180°; C8-C9-C10-C11 -180°; C10-C11-C12-C13 -53° | 7.8
5: F1-C2-O5-C6 60°; C2-O5-C6-C7 -161°; C6-C7-C8-C9 34°; C8-C9-C10-C11 -179°; C10-C11-C12-C13 129° | 11.9

## FC(F)(F)O/C=C/C=C\C=C\C1CCC1

1: F1-C2-O5-C6 179°; C2-O5-C6-C7 -173°; C6-C7-C8-C9 180°; C8-C9-C10-C11 -180°; C10-C11-C12-C13 129° | 0.0
2: F1-C2-O5-C6 -180°; C2-O5-C6-C7 174°; C6-C7-C8-C9 -179°; C8-C9-C10-C11 -180°; C10-C11-C12-C13 132° | 4.4
3: F1-C2-O5-C6 180°; C2-O5-C6-C7 1°; C6-C7-C8-C9 -180°; C8-C9-C10-C11 -180°; C10-C11-C12-C13 -127° | 5.0
4: F1-C2-O5-C6 -60°; C2-O5-C6-C7 -177°; C6-C7-C8-C9 40°; C8-C9-C10-C11 -174°; C10-C11-C12-C13 129° | 11.8
5: F1-C2-O5-C6 60°; C2-O5-C6-C7 -179°; C6-C7-C8-C9 -180°; C8-C9-C10-C11 179°; C10-C11-C12-C13 -48° | 15.0

## Nc1nc(=O)[nH]cc1CC(=O)O

1: H13-N1-C2-N3 9°; C7-C8-C9-C10 -110°; C8-C9-C10-O11 -83°; C9-C10-O12-H19 -177°; hydrogen bond N1-H···O11 2.07 Å | 0.0
2: H13-N1-C2-N3 -10°; C7-C8-C9-C10 98°; C8-C9-C10-O11 -95°; C9-C10-O12-H19 -177° | 6.7
3: H13-N1-C2-N3 -11°; C7-C8-C9-C10 -4°; C8-C9-C10-O11 -10°; C9-C10-O12-H19 178° | 13.5